Enthalpies of isomers of C20H28N2O2, computed (gas phase, 298.15 K, ±0.3 kcal/mol):

isomer: relative enthalpy (kcal/mol)
O=C(Nc1ccccc1)[C@]12CC[C@H]3NCCC[C@@H]3C[C@H]1CCCO2: 0.0
O=C(Nc1ccccc1)[C@]12CC[C@H]3NCCC[C@H]3C[C@@H]1CCCO2: 1.0
O=C(Nc1ccccc1)[C@]12CC[C@H]3NCCC[C@@H]3C[C@@H]1CCCO2: 1.5
O=C(Nc1ccccc1)[C@]12CC[C@H]3NCCC[C@H]3C[C@H]1CCCO2: 2.5